Distorted molecules: calculated positions (Å) and forces (eV/Å, ±0.009); atoms in the order of the SMILES, hydrogens last

# C=C[C@H]([S@@](C)=O)S(C)(=O)=O

Energy above the relaxed shape: 1.59 eV

20
positions, forces
C 1.31 2.04 0.85 -3.51 -3.43 -0.70
C -0.01 1.63 1.04 7.37 -4.07 -2.07
C -0.25 0.11 0.77 -2.64 1.43 1.68
S 1.19 -0.99 0.74 1.24 1.05 -0.67
C 0.32 -2.49 0.85 -4.19 -0.83 -0.74
O 1.86 -0.90 -0.60 -0.62 -0.30 1.10
S -1.34 0.11 -0.60 1.75 -1.05 -3.49
C -0.29 0.68 -1.99 -1.00 0.43 2.23
O -1.73 -1.22 -0.94 0.10 -1.16 0.11
O -2.40 1.00 -0.39 -1.28 1.99 0.93
H 2.15 1.52 0.37 -0.72 -0.34 0.24
H 1.51 2.96 1.13 1.02 4.23 1.12
H -0.69 2.20 1.49 -2.86 2.10 1.62
H -0.99 -0.33 1.53 1.25 0.61 -0.63
H -0.33 -2.69 -0.12 1.35 0.54 1.94
H -0.43 -2.52 1.76 1.55 0.27 -1.61
H 1.01 -3.27 0.97 1.07 -0.91 0.18
H 0.51 0.02 -2.11 1.48 -0.65 0.33
H -0.07 1.73 -1.91 0.50 0.39 0.33
H -0.88 0.56 -2.82 -1.87 -0.31 -1.92

# C=CCS/C=C\C(F)(F)F

Energy above the relaxed shape: 0.29 eV

17
positions, forces
C -1.58 2.52 -0.09 -0.91 -0.77 -0.40
C -1.95 1.25 0.19 -0.28 0.77 -0.71
C -1.43 0.49 1.34 -0.32 -0.85 -0.60
S -0.55 -1.02 0.82 0.20 0.58 -0.11
C 0.75 -0.23 -0.05 0.57 -3.45 -0.12
C 1.77 -0.87 -0.67 0.04 1.81 0.05
C 2.00 -2.30 -0.80 2.77 -0.72 -1.31
F 2.08 -2.67 -2.12 -0.29 0.32 0.88
F 3.22 -2.70 -0.28 -0.91 0.73 -0.36
F 1.12 -3.03 -0.22 -1.76 -1.28 0.80
H -0.91 3.03 0.57 0.37 0.36 0.12
H -2.03 3.04 -0.94 0.36 -0.15 0.43
H -2.67 0.74 -0.44 0.22 0.13 0.09
H -0.80 1.09 1.94 0.83 0.62 0.73
H -2.23 0.12 1.95 -0.39 -0.21 0.32
H 0.75 0.79 -0.07 -0.16 2.32 0.00
H 2.55 -0.27 -1.16 -0.34 -0.20 0.17